**Reaction enthalpies from bond strengths, computed (isolated molecules, 298.15 K, bond dissociation enthalpies in kcal/mol, ±0.5 kcal/mol)**

C=Cc1ccc(C(=O)O)s1 + hydrogen fluoride (F) -> C=CF + 2-carboxythiophene (O=C(O)c1cccs1)
Broken: C-C in C=Cc1ccc(C(=O)O)s1 121.7, F-H in hydrogen fluoride (F) 136.3
Formed: C-F in C=CF 124.1, C-H in 2-carboxythiophene (O=C(O)c1cccs1) 117.5
ΔH = 258.0 - 241.6 = 16.4 kcal/mol

Oc1cc(Cl)ccc1C(F)(F)F + hydrogen chloride (Cl) -> Oc1cc(Cl)c(Cl)cc1C(F)(F)F + hydrogen ([H][H])
Broken: C-H in Oc1cc(Cl)ccc1C(F)(F)F 116.1, Cl-H in hydrogen chloride (Cl) 103.0
Formed: C-Cl in Oc1cc(Cl)c(Cl)cc1C(F)(F)F 96.8, H-H in hydrogen ([H][H]) 104.1
ΔH = 219.1 - 200.9 = 18.2 kcal/mol